# Conformers (calculated, gas phase, atoms numbered as in the SMILES, hydrogens last, machine-learned potential, ±0.1 kcal/mol)

## CCO[C@H](OCc1nnno1)C(C)(C)OCCC[C@H](C)C1CCC1

{"conformer": "1", "shape": "C1-C2-O3-C4 -175°; C2-O3-C4-O5 -66°; O3-C4-O5-C6 141°; C4-O5-C6-C7 -177°; O5-C6-C7-N8 -127°", "delta_e_kcal_per_mol": 0.00}
{"conformer": "2", "shape": "C1-C2-O3-C4 -78°; C2-O3-C4-O5 -69°; O3-C4-O5-C6 153°; C4-O5-C6-C7 102°; O5-C6-C7-N8 30°", "delta_e_kcal_per_mol": 1.26}
{"conformer": "3", "shape": "C1-C2-O3-C4 178°; C2-O3-C4-O5 -125°; O3-C4-O5-C6 64°; C4-O5-C6-C7 70°; O5-C6-C7-N8 -121°", "delta_e_kcal_per_mol": 1.64}
{"conformer": "4", "shape": "C1-C2-O3-C4 178°; C2-O3-C4-O5 -68°; O3-C4-O5-C6 -55°; C4-O5-C6-C7 149°; O5-C6-C7-N8 126°", "delta_e_kcal_per_mol": 2.21}
{"conformer": "5", "shape": "C1-C2-O3-C4 -87°; C2-O3-C4-O5 -109°; O3-C4-O5-C6 62°; C4-O5-C6-C7 73°; O5-C6-C7-N8 -117°", "delta_e_kcal_per_mol": 2.71}

## CCO[C@H](OCc1nnno1)C(C)(C)OCCC[C@@H](C)C1CCC1

{"conformer": "1", "shape": "C1-C2-O3-C4 -177°; C2-O3-C4-O5 -67°; O3-C4-O5-C6 116°; C4-O5-C6-C7 73°; O5-C6-C7-N8 94°", "delta_e_kcal_per_mol": 0.00}
{"conformer": "2", "shape": "C1-C2-O3-C4 -85°; C2-O3-C4-O5 -72°; O3-C4-O5-C6 -46°; C4-O5-C6-C7 -108°; O5-C6-C7-N8 -8°", "delta_e_kcal_per_mol": 0.30}
{"conformer": "3", "shape": "C1-C2-O3-C4 -176°; C2-O3-C4-O5 -67°; O3-C4-O5-C6 143°; C4-O5-C6-C7 -155°; O5-C6-C7-N8 -132°", "delta_e_kcal_per_mol": 2.48}
{"conformer": "4", "shape": "C1-C2-O3-C4 179°; C2-O3-C4-O5 -123°; O3-C4-O5-C6 56°; C4-O5-C6-C7 83°; O5-C6-C7-N8 111°", "delta_e_kcal_per_mol": 3.28}
{"conformer": "5", "shape": "C1-C2-O3-C4 80°; C2-O3-C4-O5 -139°; O3-C4-O5-C6 52°; C4-O5-C6-C7 -81°; O5-C6-C7-N8 144°", "delta_e_kcal_per_mol": 3.38}

## CCO[C@H](Oc1cccc([Si](C)(C)CC#N)c1)c1nn[nH]n1

{"conformer": "1", "shape": "C1-C2-O3-C4 -180°; C2-O3-C4-O5 -160°; O3-C4-O5-C6 -80°; C4-O5-C6-C7 -138°; C9-C10-Si11-C12 17°; hydrogen bond N21-H···N16 2.10 Å", "delta_e_kcal_per_mol": 0.00}
{"conformer": "2", "shape": "C1-C2-O3-C4 -79°; C2-O3-C4-O5 -69°; O3-C4-O5-C6 178°; C4-O5-C6-C7 -89°; C9-C10-Si11-C12 -52°; hydrogen bond N21-H···N16 2.03 Å", "delta_e_kcal_per_mol": 1.11}
{"conformer": "3", "shape": "C1-C2-O3-C4 -176°; C2-O3-C4-O5 -61°; O3-C4-O5-C6 -70°; C4-O5-C6-C7 -158°; C9-C10-Si11-C12 -175°", "delta_e_kcal_per_mol": 3.68}
{"conformer": "4", "shape": "C1-C2-O3-C4 -176°; C2-O3-C4-O5 -69°; O3-C4-O5-C6 164°; C4-O5-C6-C7 -173°; C9-C10-Si11-C12 166°", "delta_e_kcal_per_mol": 3.75}
{"conformer": "5", "shape": "C1-C2-O3-C4 -75°; C2-O3-C4-O5 -61°; O3-C4-O5-C6 -68°; C4-O5-C6-C7 -159°; C9-C10-Si11-C12 -2°", "delta_e_kcal_per_mol": 3.88}

## CCO[C@H](Oc1cncnn1)c1ncc(S(N)(=O)=O)o1

{"conformer": "1", "shape": "C1-C2-O3-C4 174°; C2-O3-C4-O5 -139°; O3-C4-O5-C6 72°; C4-O5-C6-C7 -174°; O3-C4-C12-N13 -114°", "delta_e_kcal_per_mol": 0.00}
{"conformer": "2", "shape": "C1-C2-O3-C4 176°; C2-O3-C4-O5 -142°; O3-C4-O5-C6 71°; C4-O5-C6-C7 -172°; O3-C4-C12-N13 -112°", "delta_e_kcal_per_mol": 0.12}
{"conformer": "3", "shape": "C1-C2-O3-C4 -75°; C2-O3-C4-O5 -136°; O3-C4-O5-C6 72°; C4-O5-C6-C7 -173°; O3-C4-C12-N13 -125°", "delta_e_kcal_per_mol": 0.23}
{"conformer": "4", "shape": "C1-C2-O3-C4 -82°; C2-O3-C4-O5 -78°; O3-C4-O5-C6 169°; C4-O5-C6-C7 175°; O3-C4-C12-N13 110°", "delta_e_kcal_per_mol": 0.79}
{"conformer": "5", "shape": "C1-C2-O3-C4 -71°; C2-O3-C4-O5 -77°; O3-C4-O5-C6 108°; C4-O5-C6-C7 170°; O3-C4-C12-N13 -134°", "delta_e_kcal_per_mol": 0.93}

## CCO[C@H](Oc1nnc[nH]1)c1cccc(/C=N/O)c1

{"conformer": "1", "shape": "C1-C2-O3-C4 -177°; C2-O3-C4-O5 -72°; O3-C4-O5-C6 148°; C4-O5-C6-N7 -2°; O3-C4-C11-C12 24°", "delta_e_kcal_per_mol": 0.00}
{"conformer": "2", "shape": "C1-C2-O3-C4 -173°; C2-O3-C4-O5 -70°; O3-C4-O5-C6 157°; C4-O5-C6-N7 -8°; O3-C4-C11-C12 -143°", "delta_e_kcal_per_mol": 0.30}
{"conformer": "3", "shape": "C1-C2-O3-C4 -80°; C2-O3-C4-O5 -75°; O3-C4-O5-C6 152°; C4-O5-C6-N7 -7°; O3-C4-C11-C12 -148°", "delta_e_kcal_per_mol": 1.13}
{"conformer": "4", "shape": "C1-C2-O3-C4 69°; C2-O3-C4-O5 -89°; O3-C4-O5-C6 151°; C4-O5-C6-N7 -6°; O3-C4-C11-C12 33°", "delta_e_kcal_per_mol": 1.48}
{"conformer": "5", "shape": "C1-C2-O3-C4 87°; C2-O3-C4-O5 -156°; O3-C4-O5-C6 79°; C4-O5-C6-N7 15°; O3-C4-C11-C12 32°", "delta_e_kcal_per_mol": 2.69}

## CCO[C@H](Oc1nncs1)OC(F)(F)F

{"conformer": "1", "shape": "C1-C2-O3-C4 176°; C2-O3-C4-O5 -160°; O3-C4-O5-C6 78°; C4-O5-C6-N7 5°; O3-C4-O11-C12 -146°", "delta_e_kcal_per_mol": 0.00}
{"conformer": "2", "shape": "C1-C2-O3-C4 83°; C2-O3-C4-O5 -163°; O3-C4-O5-C6 82°; C4-O5-C6-N7 6°; O3-C4-O11-C12 -149°", "delta_e_kcal_per_mol": 0.77}
{"conformer": "3", "shape": "C1-C2-O3-C4 -112°; C2-O3-C4-O5 57°; O3-C4-O5-C6 161°; C4-O5-C6-N7 -9°; O3-C4-O11-C12 -77°", "delta_e_kcal_per_mol": 0.91}
{"conformer": "4", "shape": "C1-C2-O3-C4 -175°; C2-O3-C4-O5 -71°; O3-C4-O5-C6 117°; C4-O5-C6-N7 -19°; O3-C4-O11-C12 -151°", "delta_e_kcal_per_mol": 1.10}
{"conformer": "5", "shape": "C1-C2-O3-C4 -176°; C2-O3-C4-O5 -76°; O3-C4-O5-C6 163°; C4-O5-C6-N7 -6°; O3-C4-O11-C12 -90°", "delta_e_kcal_per_mol": 1.37}